Tautomers (computed, isolated molecules, 298.15 K, ±1.9 kJ/mol)

tautomer A: tautomer B; ΔH (A to B) (kJ/mol); ΔG (A to B) (kJ/mol); B at equilibrium (%)
CC(=O)NCNC(=O)CS: C=C(O)NCNC(=O)CS; 104.8; 109.7; <1
CC(=O)NCNC(=O)CS: C=C(O)NCN=C(O)CS; 172.2; 177.5; <1
CC(=O)NCNC(=O)CS: CC(=O)NCN=C(O)CS; 70.3; 69.1; <1
CC(=O)NCNC(=O)CS: CC(O)=NCNC(O)C=S; 180.9; 185.4; <1
CP(C)N1C(=O)CC(=O)NC1=O: CP(C)n1c(O)nc(O)cc1=O; 53.4; 58.3; <1
CP(C)N1C(=O)CC(=O)NC1=O: CP(C)n1c(O)cc(=O)nc1O; 106.2; 110.3; <1
CP(C)N1C(=O)CC(=O)NC1=O: CP(C)N1C(=O)CC(=O)N=C1O; 70.9; 73.0; <1
CP(C)N1C(=O)CC(=O)NC1=O: CP(C)n1c(O)cc(=O)[nH]c1=O; 17.9; 22.2; <1
COC1CC(CO)CCC1=O: COC1CC(CO)CC=C1O; 34.3; 35.1; <1
COC1CC(CO)CCC1=O: COC1=C(O)CCC(CO)C1; 28.1; 28.1; <1
CNC(=O)CCF: CNC(O)=CCF; 90.0; 94.3; <1
CNC(=O)CCF: CN=C(O)CCF; 58.2; 60.7; <1
N#CC(C[SiH3])C(N)=O: N#CC(C[SiH3])=C(N)O; 58.7; 56.8; <1
N#CC(C[SiH3])C(N)=O: N#CC(C[SiH3])C(=N)O; 57.1; 54.6; <1
O=C(C=CCC1CC1)CO: O=CC(O)C=CCC1CC1; 28.1; 27.3; <1
O=C(C=CCC1CC1)CO: O=C(CO)CC=CC1CC1; 7.8; 6.8; 6
O=C(C=CCC1CC1)CO: OCC(O)=CC=CC1CC1; 39.8; 40.8; <1
O=C(C=CCC1CC1)CO: OC=C(O)CC=CC1CC1; 44.1; 45.0; <1
CN(C)C1CCN(Br)C(=O)C1: CN(C)C1C=C(O)N(Br)CC1; 78.6; 79.7; <1
CC(Cl)C[N+](=O)[O-]: CC(Cl)C=[N+]([O-])O; 51.4; 50.7; <1
CC(=O)C(=N)CC1CO1: C=C(O)C(N)=CC1CO1; 47.7; 52.2; <1
CC(=O)C(=N)CC1CO1: CC(=O)C(N)=CC1CO1; -12.2; -8.8; 97
CC(=O)C(=N)CC1CO1: C=C(O)C(=N)CC1CO1; 31.2; 36.1; <1
COCOC(=O)C(O)NC(C)=O: C=C(O)NC(O)C(=O)OCOC; 107.8; 113.0; <1
COCOC(=O)C(O)NC(C)=O: COCOC(=O)C(O)N=C(C)O; 46.9; 50.7; <1
COCOC(=O)C(O)NC(C)=O: C=C(O)NC(=O)C(O)OCOC; 92.2; 100.2; <1
COCOC(=O)C(O)NC(C)=O: COCOC(O)C(=O)N=C(C)O; 52.1; 58.4; <1
NC(=O)c1cc(O)no1: N=C(O)c1cc(=O)[nH]o1; 74.1; 75.7; <1
NC(=O)c1cc(O)no1: N=C(O)c1cc(O)no1; 50.8; 52.8; <1
NC(=O)c1cc(O)no1: NC(=O)c1cc(=O)[nH]o1; 25.6; 25.3; <1
CC(CC=O)c1ccc(N)cc1: CC(C=CO)c1ccc(N)cc1; 31.2; 33.0; <1